# Enthalpies of homolysis, computed (gas phase, 298.15 K, ±0.4 kcal/mol)

## CC(=O)N=CC1CO1

bond	radicals formed	enthalpy of homolysis (kcal/mol)
C-C	methyl radical, [CH3] + O=[C]N=CC1CO1	73.1
C-N	acetyl radical, C[C]=O + [N]=CC1CO1	77.5
C-C	[CH]=NC(C)=O + [CH]1CO1	97.6
C-H	[CH2]C(=O)N=CC1CO1 + hydrogen atom, [H]	96.9
C-H	CC(=O)N=[C]C1CO1 + hydrogen atom, [H]	99.7
C-H	CC(=O)N=C[C]1CO1 + hydrogen atom, [H]	93.5
C-H	CC(=O)N=CC1[CH]O1 + hydrogen atom, [H]	104.2

## CC(=O)N=CCC#N

bond	radicals formed	enthalpy of homolysis (kcal/mol)
C-C	methyl radical, [CH3] + N#CCC=N[C]=O	73.5
C-N	acetyl radical, C[C]=O + [N]=CCC#N	77.1
C-C	[CH]=NC(C)=O + [CH2]C#N	82.3
C-C	[CH2]C=NC(C)=O + [C]#N	106.2
C-H	[CH2]C(=O)N=CCC#N + hydrogen atom, [H]	96.9
C-H	CC(=O)N=[C]CC#N + hydrogen atom, [H]	99.2
C-H	CC(=O)N=C[CH]C#N + hydrogen atom, [H]	85.8

## CC(=O)N=CCCO

bond	radicals formed	enthalpy of homolysis (kcal/mol)
C-C	methyl radical, [CH3] + O=[C]N=CCCO	76.1
C-N	acetyl radical, C[C]=O + [N]=CCCO	77.2
C-C	[CH]=NC(C)=O + [CH2]CO	94.5
C-C	[CH2]C=NC(C)=O + [CH2]O	77.6
C-O	[CH2]CC=NC(C)=O + hydroxyl radical, [OH]	96.4
C-H	[CH2]C(=O)N=CCCO + hydrogen atom, [H]	96.9
C-H	CC(=O)N=[C]CCO + hydrogen atom, [H]	98.3
C-H	CC(=O)N=C[CH]CO + hydrogen atom, [H]	88.6
C-H	CC(=O)N=CC[CH]O + hydrogen atom, [H]	92.7
O-H	CC(=O)N=CCC[O] + hydrogen atom, [H]	107.5

## CC(=O)N=CCCl

bond	radicals formed	enthalpy of homolysis (kcal/mol)
C-C	methyl radical, [CH3] + O=[C]N=CCCl	71.7
C-N	acetyl radical, C[C]=O + [N]=CCCl	76.9
C-C	[CH]=NC(C)=O + [CH2]Cl	88.3
C-Cl	[CH2]C=NC(C)=O + chlorine atom, [Cl]	70.7
C-H	[CH2]C(=O)N=CCCl + hydrogen atom, [H]	96.9
C-H	CC(=O)N=[C]CCl + hydrogen atom, [H]	99.8
C-H	CC(=O)N=C[CH]Cl + hydrogen atom, [H]	85.7

## CC(=O)N=CCN

bond	radicals formed	enthalpy of homolysis (kcal/mol)
C-C	methyl radical, [CH3] + NCC=N[C]=O	74.7
C-N	acetyl radical, C[C]=O + [N]=CCN	76.8
C-C	[CH]=NC(C)=O + [CH2]N	85.3
C-N	[CH2]C=NC(C)=O + amino radical, [NH2]	74.8
C-H	[CH2]C(=O)N=CCN + hydrogen atom, [H]	96.9
C-H	CC(=O)N=[C]CN + hydrogen atom, [H]	97.7
C-H	CC(=O)N=C[CH]N + hydrogen atom, [H]	71.7
N-H	CC(=O)N=CC[NH] + hydrogen atom, [H]	100.8

## CC(=O)N=CCO

bond	radicals formed	enthalpy of homolysis (kcal/mol)
C-C	methyl radical, [CH3] + O=[C]N=CCO	74.8
C-N	acetyl radical, C[C]=O + [N]=CCO	79.0
C-C	[CH]=NC(C)=O + [CH2]O	90.1
C-O	[CH2]C=NC(C)=O + hydroxyl radical, [OH]	83.9
C-H	[CH2]C(=O)N=CCO + hydrogen atom, [H]	96.8
C-H	CC(=O)N=[C]CO + hydrogen atom, [H]	99.9
C-H	CC(=O)N=C[CH]O + hydrogen atom, [H]	76.2
O-H	CC(=O)N=CC[O] + hydrogen atom, [H]	108.7

## CC(=O)N=CCl

bond	radicals formed	enthalpy of homolysis (kcal/mol)
C-C	methyl radical, [CH3] + O=[C]N=CCl	75.0
C-N	acetyl radical, C[C]=O + [N]=CCl	79.7
C-Cl	[CH]=NC(C)=O + chlorine atom, [Cl]	86.4
C-H	[CH2]C(=O)N=CCl + hydrogen atom, [H]	97.7
C-H	CC(=O)N=[C]Cl + hydrogen atom, [H]	101.8

## CC(=O)N=CN(C)C

bond	radicals formed	enthalpy of homolysis (kcal/mol)
C-C	methyl radical, [CH3] + CN(C)C=N[C]=O	85.3
C-N	acetyl radical, C[C]=O + CN(C)C=[N]	87.8
C-N	[CH]=NC(C)=O + C[N]C	99.0
C-N	C[N]C=NC(C)=O + methyl radical, [CH3]	86.7
C-H	[CH2]C(=O)N=CN(C)C + hydrogen atom, [H]	96.9
C-H	CC(=O)N=[C]N(C)C + hydrogen atom, [H]	102.9
C-H	[CH2]N(C)C=NC(C)=O + hydrogen atom, [H]	92.8